Conformers, computed (isolated molecules, atoms numbered as in the SMILES, hydrogens last, from a machine-learned potential, ±0.1 kcal/mol)

**OCCCO/C=C/C1CC1**

conformer: shape, energy above the lowest (kcal/mol)
- 1: H11-O1-C2-C3 -173°; O1-C2-C3-C4 64°; C2-C3-C4-O5 65°; C3-C4-O5-C6 -178°; C4-O5-C6-C7 0°, 0.00
- 2: H11-O1-C2-C3 -171°; O1-C2-C3-C4 65°; C2-C3-C4-O5 65°; C3-C4-O5-C6 -178°; C4-O5-C6-C7 -1°, 0.00
- 3: H11-O1-C2-C3 -80°; O1-C2-C3-C4 53°; C2-C3-C4-O5 53°; C3-C4-O5-C6 -179°; C4-O5-C6-C7 1°, 0.20
- 4: H11-O1-C2-C3 -50°; O1-C2-C3-C4 70°; C2-C3-C4-O5 -61°; C3-C4-O5-C6 -82°; C4-O5-C6-C7 1°, 0.75
- 5: H11-O1-C2-C3 -51°; O1-C2-C3-C4 72°; C2-C3-C4-O5 -59°; C3-C4-O5-C6 -78°; C4-O5-C6-C7 162°, 1.12

**OCCCO/C=C\C1CC1**

- 1: H11-O1-C2-C3 49°; O1-C2-C3-C4 -75°; C2-C3-C4-O5 59°; C3-C4-O5-C6 -175°; C4-O5-C6-C7 -166°, 0.00
- 2: H11-O1-C2-C3 -48°; O1-C2-C3-C4 72°; C2-C3-C4-O5 -61°; C3-C4-O5-C6 -79°; C4-O5-C6-C7 158°, 0.42
- 3: H11-O1-C2-C3 50°; O1-C2-C3-C4 -75°; C2-C3-C4-O5 59°; C3-C4-O5-C6 178°; C4-O5-C6-C7 164°, 0.80
- 4: H11-O1-C2-C3 -75°; O1-C2-C3-C4 50°; C2-C3-C4-O5 44°; C3-C4-O5-C6 71°; C4-O5-C6-C7 -149°, 0.82
- 5: H11-O1-C2-C3 52°; O1-C2-C3-C4 -72°; C2-C3-C4-O5 60°; C3-C4-O5-C6 80°; C4-O5-C6-C7 -148°, 1.10